Bond strengths of COc1cnc(Cc2ccccc2)cn1 (calculated, isolated molecules, 298.15 K, from a machine-learned potential, ±0.6 kcal/mol):

bond: radicals formed; bond dissociation enthalpy (kcal/mol)
- C-H: COc1cnc(Cc2cc[c]cc2)cn1 + hydrogen atom, [H]; 112.8
- C-H: COc1cnc(Cc2c[c]ccc2)cn1 + hydrogen atom, [H]; 112.4
- C-H: COc1cnc(Cc2[c]cccc2)cn1 + hydrogen atom, [H]; 112.4
- C-H: COc1cnc(Cc2ccccc2)[c]n1 + hydrogen atom, [H]; 107.9
- C-H: COc1[c]nc(Cc2ccccc2)cn1 + hydrogen atom, [H]; 107.4
- C-O: methoxy radical, C[O] + [c]1cnc(Cc2ccccc2)cn1; 103.9
- C-H: [CH2]Oc1cnc(Cc2ccccc2)cn1 + hydrogen atom, [H]; 98.6
- C-C: [CH2]c1cnc(OC)cn1 + phenyl radical, [c]1ccccc1; 91.1
- C-C: COc1cn[c]cn1 + benzyl radical, [CH2]c1ccccc1; 89.2
- C-H: COc1cnc([CH]c2ccccc2)cn1 + hydrogen atom, [H]; 81.3
- C-O: methyl radical, [CH3] + [O]c1cnc(Cc2ccccc2)cn1; 71.1